## Enthalpies of homolysis, calculated (isolated molecules, 298.15 K, machine-learned potential, ±0.5 kcal/mol)

### C=CCC1CCC=C1Cc1ccccc1

| bond | radicals formed | enthalpy of homolysis (kcal/mol) |
| --- | --- | --- |
| C-C | [CH2]C=C + [CH]1CCC=C1Cc1ccccc1 | 61.5 |
| C-H | C=CCC1CCC=C1[CH]c1ccccc1 + [H] | 81.8 |
| C-H | C=CC[C]1CCC=C1Cc1ccccc1 + [H] | 83.1 |
| C-H | C=CCC1C[CH]C=C1Cc1ccccc1 + [H] | 84.6 |
| C-H | C=C[CH]C1CCC=C1Cc1ccccc1 + [H] | 84.7 |
| C-C | [CH2]C1=CCCC1CC=C + [c]1ccccc1 | 89.5 |
| C-C | C=CCC1[C]=CCC1 + [CH2]c1ccccc1 | 94.2 |
| C-H | C=CCC1[CH]CC=C1Cc1ccccc1 + [H] | 97.3 |
| C-C | [CH]=C + [CH2]C1CCC=C1Cc1ccccc1 | 100.8 |
| C-H | C=[C]CC1CCC=C1Cc1ccccc1 + [H] | 107.9 |
| C-H | [CH]=CCC1CCC=C1Cc1ccccc1 + [H] | 111.1 |
| C-H | C=CCC1CCC=C1Cc1c[c]ccc1 + [H] | 112.4 |
| C-H | C=CCC1CCC=C1Cc1[c]cccc1 + [H] | 112.8 |
| C-H | C=CCC1CCC=C1Cc1cc[c]cc1 + [H] | 112.9 |
| C-H | C=CCC1CC[C]=C1Cc1ccccc1 + [H] | 113.6 |

### C=CCOc1cccc(Cl)c1

| bond | radicals formed | enthalpy of homolysis (kcal/mol) |
| --- | --- | --- |
| C-O | [CH2]C=C + [O]c1cccc(Cl)c1 | 52.7 |
| C-H | C=C[CH]Oc1cccc(Cl)c1 + [H] | 82.2 |
| C-Cl | C=CCOc1c[c]ccc1 + [Cl] | 96.8 |
| C-C | [CH]=C + [CH2]Oc1cccc(Cl)c1 | 98.2 |
| C-O | C=CC[O] + Clc1c[c]ccc1 | 102.1 |
| C-H | C=[C]COc1cccc(Cl)c1 + [H] | 109.0 |
| C-H | [CH]=CCOc1cccc(Cl)c1 + [H] | 111.8 |
| C-H | C=CCOc1c[c]cc(Cl)c1 + [H] | 112.8 |
| C-H | C=CCOc1[c]ccc(Cl)c1 + [H] | 113.4 |
| C-H | C=CCOc1[c]c(Cl)ccc1 + [H] | 114.4 |
| C-H | C=CCOc1cc[c]c(Cl)c1 + [H] | 115.5 |

### CC(O)CF

| bond | radicals formed | enthalpy of homolysis (kcal/mol) |
| --- | --- | --- |
| C-C | [CH3] + O[CH]CF | 87.7 |
| C-C | C[CH]O + [CH2]F | 89.6 |
| C-H | C[C](O)CF + [H] | 94.5 |
| C-O | C[CH]CF + [OH] | 96.8 |
| C-H | CC(O)[CH]F + [H] | 101.7 |
| C-H | [CH2]C(O)CF + [H] | 102.8 |
| O-H | CC([O])CF + [H] | 108.3 |
| C-F | [CH2]C(C)O + [F] | 114.4 |